## Calculated geometry (isolated molecules, Å, at the energy minimum)

30
C13H12N2O3
C -0.717 4.022 -3.501
C -0.849 1.876 0.100
H 1.663 -3.493 0.261
C -0.017 -2.399 2.156
H 0.024 2.185 -4.337
H -1.475 5.712 -2.384
C -0.457 -0.278 1.233
H -1.576 4.504 -0.235
H -0.235 -4.498 2.429
O 1.178 -2.202 2.831
H -0.665 -3.959 0.792
O -0.799 0.156 2.304
C 0.022 -3.813 1.621
C -1.231 4.011 -1.133
C 1.495 -3.938 1.240
C -1.173 4.676 -2.328
H -0.837 -2.145 2.819
N 0.020 0.697 -2.251
H 3.021 -2.537 1.964
H 1.847 -4.966 1.222
C -0.435 0.571 0.001
C -0.328 2.710 -3.461
C 2.175 -3.114 2.330
C -0.832 2.653 -1.066
H -1.172 2.267 1.055
C -0.381 2.003 -2.236
H 2.501 -3.731 3.167
O -0.082 -1.537 0.997
N -0.007 -0.002 -1.158
H -0.678 4.570 -4.431
SMILES: O=C(O[C@H]1CCCO1)c1cc2ccccc2nn1

31
C11H12FNO5S
C -1.316 -2.065 -0.584
C -1.749 2.094 0.606
H -1.789 -1.888 -1.544
H -1.567 -4.652 0.958
H 1.555 3.892 1.154
C 2.304 1.794 -1.898
O 3.184 2.177 0.538
H -0.006 -3.554 -1.337
O -1.189 -0.760 0.084
H -2.529 3.815 1.626
C 0.037 -2.740 -0.613
H 1.459 1.329 -2.402
H 0.840 -2.061 -0.881
S 2.160 1.453 -0.146
C 0.124 -3.271 0.817
C -0.599 1.497 0.111
H 0.770 -4.140 0.907
O -0.404 0.133 -1.830
C -1.333 -3.603 1.133
C 0.616 3.386 0.978
C 0.611 2.163 0.313
C -0.699 0.217 -0.661
F 2.306 3.144 -2.104
O -2.133 -2.829 0.212
C -1.643 3.326 1.244
H -1.622 -3.338 2.147
H 0.498 -2.492 1.478
N -0.492 3.973 1.432
H -2.709 1.612 0.495
O 2.059 0.027 -0.033
H 3.257 1.362 -2.200
SMILES: O=C(O[C@H]1CCCO1)c1ccncc1S(=O)(=O)CF